## Isomers, computed (isolated molecules, 298.15 K, machine-learned potential, ±1.2 kJ/mol)

### C13H17NO

isomer	relative enthalpy (kJ/mol)
O/N=C(/Cc1ccccc1)CC1CCC1	0.0
O/N=C(\Cc1ccccc1)CC1CCC1	2.0

### C13H27N5O2

isomer	relative enthalpy (kJ/mol)
CO[C@@]1(NC(=O)N(C(C)C)[C@@H]2CNCN2)CC[C@@H](N)C1	0.0
CO[C@@]1(NC(=O)N(C(C)C)[C@H]2CNCN2)CC[C@H](N)C1	3.7
CO[C@@]1(NC(=O)N(C(C)C)[C@H]2CNCN2)CC[C@@H](N)C1	6.2
CO[C@@]1(NC(=O)N(C(C)C)[C@@H]2CNCN2)CC[C@H](N)C1	6.5